**Computed conformers (gas phase, atoms numbered as in the SMILES, hydrogens last, ±0.1 kcal/mol)**

C[S@](=O)/C=C/C(O)O:

conformer: shape, relative energy (kcal/mol)
- 1: C1-S2-C4-C5 119°; C4-C5-C6-O7 -124°; C5-C6-O7-H15 53°; C5-C6-O8-H16 -178°, 0.00
- 2: C1-S2-C4-C5 120°; C4-C5-C6-O7 4°; C5-C6-O7-H15 -179°; C5-C6-O8-H16 -54°, 0.02
- 3: C1-S2-C4-C5 118°; C4-C5-C6-O7 16°; C5-C6-O7-H15 62°; C5-C6-O8-H16 175°, 0.82
- 4: C1-S2-C4-C5 -122°; C4-C5-C6-O7 -1°; C5-C6-O7-H15 179°; C5-C6-O8-H16 -56°, 2.08

C[S@](=O)/C=C/[C@H](O)OC(F)(F)F:

- 1: C1-S2-C4-C5 119°; C4-C5-C6-O7 -5°; C5-C6-O7-H19 173°; C5-C6-O8-C9 -150°; C6-O8-C9-F10 67°, 0.00
- 2: C1-S2-C4-C5 119°; C4-C5-C6-O7 -15°; C5-C6-O7-H19 -58°; C5-C6-O8-C9 -147°; C6-O8-C9-F10 -178°, 0.91
- 3: C1-S2-C4-C5 116°; C4-C5-C6-O7 -114°; C5-C6-O7-H19 -49°; C5-C6-O8-C9 -147°; C6-O8-C9-F10 65°, 1.39
- 4: C1-S2-C4-C5 -118°; C4-C5-C6-O7 -9°; C5-C6-O7-H19 170°; C5-C6-O8-C9 -150°; C6-O8-C9-F10 -172°, 1.97
- 5: C1-S2-C4-C5 -124°; C4-C5-C6-O7 121°; C5-C6-O7-H19 -51°; C5-C6-O8-C9 -150°; C6-O8-C9-F10 -59°, 2.65

C[S@](=O)/C=C/[C@@H](O)OC(F)(F)F:

- 1: C1-S2-C4-C5 117°; C4-C5-C6-O7 8°; C5-C6-O7-H19 -172°; C5-C6-O8-C9 151°; C6-O8-C9-F10 173°, 0.00
- 2: C1-S2-C4-C5 118°; C4-C5-C6-O7 -124°; C5-C6-O7-H19 47°; C5-C6-O8-C9 151°; C6-O8-C9-F10 59°, 0.38
- 3: C1-S2-C4-C5 119°; C4-C5-C6-O7 16°; C5-C6-O7-H19 58°; C5-C6-O8-C9 151°; C6-O8-C9-F10 -179°, 1.16
- 4: C1-S2-C4-C5 115°; C4-C5-C6-O7 -1°; C5-C6-O7-H19 -173°; C5-C6-O8-C9 -46°; C6-O8-C9-F10 76°, 2.20